Calculated positions (bohr) and forces (hartree/bohr, ±0.00018), a distorted molecule. Atoms in the order of the SMILES, hydrogens last

FC(F)CC[C@@H](Cl)[C@@H]1CO1

Energy above the relaxed shape: 0.1885 hartree

atom x y z Fx Fy Fz
F1 4.273 3.292 -3.453 0.0232 -0.0075 0.0296
C2 5.108 2.703 -0.841 -0.0332 -0.2131 -0.1590
F3 4.401 4.331 0.417 -0.0456 0.2240 0.1466
C4 3.428 0.412 0.049 0.0042 -0.0292 -0.1147
C5 0.629 0.851 -0.099 -0.0056 0.0206 0.1211
C6 -1.110 -1.542 0.591 -0.0712 0.3079 0.1918
Cl7 -0.389 -1.950 3.870 -0.0005 -0.0178 0.0105
C8 -3.906 -0.786 0.560 0.1025 0.0732 0.0997
C9 -5.475 -2.748 0.029 -0.1144 -0.0202 0.0145
O10 -4.879 -0.870 -1.692 -0.0244 0.0244 -0.1034
H11 7.021 2.161 -0.912 0.0303 0.0081 -0.0034
H12 4.217 -0.056 1.727 0.0125 -0.0208 0.0586
H13 3.672 -1.220 -1.378 0.0107 0.0190 0.0244
H14 0.216 2.738 1.172 -0.0020 -0.0527 -0.0220
H15 0.007 1.366 -1.756 -0.0207 0.0282 -0.1000
H16 -0.518 -2.782 -0.264 0.0935 -0.2444 -0.1628
H17 -4.323 0.926 1.902 0.0053 -0.0358 -0.0258
H18 -4.725 -4.469 -0.372 0.0152 -0.0509 -0.0079
H19 -7.514 -2.567 0.529 0.0201 -0.0128 0.0022